Calculated positions (Å), molecules relaxed and distorted. Atoms in the order of the SMILES, hydrogens last

ClCc1cc(-c2ccco2)n[nH]1

Relaxed:
Positions:
Cl1 3.39 -2.36 -2.21
C2 2.97 -1.88 -0.53
C3 1.84 -0.92 -0.50
C4 0.67 -0.94 0.21
C5 0.02 0.26 -0.14
C6 -1.27 0.75 0.33
C7 -1.99 1.86 0.06
C8 -3.19 1.75 0.84
C9 -3.09 0.58 1.51
O10 -1.92 -0.05 1.21
N11 0.73 0.97 -1.01
N12 1.84 0.23 -1.20
H13 2.71 -2.78 0.01
H14 3.88 -1.46 -0.11
H15 0.32 -1.70 0.89
H16 -1.71 2.66 -0.60
H17 -4.00 2.45 0.90
H18 -3.73 0.07 2.21
H19 2.51 0.53 -1.89

4.11 eV higher:
Positions:
Cl1 3.44 -2.33 -2.22
C2 2.86 -1.94 -0.60
C3 1.78 -0.96 -0.54
C4 0.66 -1.00 0.16
C5 -0.04 0.31 -0.31
C6 -1.20 0.68 0.35
C7 -1.97 1.82 0.08
C8 -3.22 1.70 0.96
C9 -3.20 0.54 1.53
O10 -1.79 -0.15 1.17
N11 0.75 0.97 -1.09
N12 1.95 0.24 -1.27
H13 2.77 -2.81 -0.09
H14 3.81 -1.45 -0.17
H15 0.36 -1.55 0.91
H16 -1.69 2.57 -0.58
H17 -3.94 2.43 0.84
H18 -3.64 0.10 2.13
H19 2.50 0.61 -1.88

CO[C@@H]1C(=O)OC[C@H]1NC(C)=O

Relaxed:
Positions:
C1 1.24 2.31 1.59
O2 1.00 0.91 1.51
C3 -0.22 0.60 0.92
C4 -1.42 0.73 1.85
O5 -1.62 1.56 2.68
O6 -2.29 -0.28 1.60
C7 -1.78 -1.14 0.57
C8 -0.28 -0.88 0.56
N9 0.40 -1.27 -0.66
C10 0.15 -0.71 -1.87
C11 1.06 -1.14 -2.99
O12 -0.76 0.09 -2.04
H13 2.23 2.43 2.01
H14 1.21 2.75 0.59
H15 0.51 2.80 2.22
H16 -0.41 1.21 0.03
H17 -2.04 -2.16 0.84
H18 -2.24 -0.88 -0.38
H19 0.19 -1.42 1.38
H20 1.22 -1.83 -0.56
H21 1.70 -0.29 -3.25
H22 0.46 -1.39 -3.86
H23 1.69 -1.99 -2.72

5.83 eV higher:
Positions:
C1 1.27 2.39 1.59
O2 0.96 0.91 1.60
C3 -0.32 0.52 0.90
C4 -1.46 0.73 1.85
O5 -1.56 1.44 2.61
O6 -2.45 -0.17 1.64
C7 -1.69 -1.22 0.50
C8 -0.26 -0.98 0.69
N9 0.39 -1.20 -0.74
C10 0.19 -0.80 -1.89
C11 1.08 -1.13 -3.00
O12 -0.81 0.09 -2.00
H13 2.28 2.36 1.95
H14 1.31 2.77 0.55
H15 0.56 2.70 2.32
H16 -0.36 1.36 0.05
H17 -2.03 -2.19 0.81
H18 -2.26 -0.89 -0.34
H19 0.14 -1.47 1.37
H20 1.23 -1.79 -0.50
H21 1.64 -0.13 -3.24
H22 0.56 -1.23 -3.86
H23 1.69 -2.01 -2.79